# Bonds broken and formed, computed (gas phase, 298.15 K, bond dissociation enthalpies in kcal/mol, ±0.5 kcal/mol)

O=C1CCC(Cl)CC1 + Br → O=C1CCC(Cl)(Br)CC1 + [H][H]
Broken: C-H in O=C1CCC(Cl)CC1 97.4, Br-H in Br 87.2
Formed: C-Br in O=C1CCC(Cl)(Br)CC1 66.0, H-H in [H][H] 104.1
ΔH = 184.6 - 170.1 = 14.5 kcal/mol

O=C1CCC(Cl)CC1F + Cl → O=C1CCC(Cl)CC1Cl + F
Broken: C-F in O=C1CCC(Cl)CC1F 102.7, Cl-H in Cl 103.0
Formed: C-Cl in O=C1CCC(Cl)CC1Cl 74.6, F-H in F 136.3
ΔH = 205.7 - 210.9 = -5.2 kcal/mol

O=C1CCC(Cl)CC1[N+](=O)[O-] + CCl → C + O=C1CCC(Cl)C(Cl)C1[N+](=O)[O-]
Broken: H-C in O=C1CCC(Cl)CC1[N+](=O)[O-] 99.8, C-Cl in CCl 83.6
Formed: H-C in C 104.7, C-Cl in O=C1CCC(Cl)C(Cl)C1[N+](=O)[O-] 80.9
ΔH = 183.4 - 185.6 = -2.2 kcal/mol

O=C1CCC(F)CC1C(F)(F)F + [H][H] → F + O=C1CCCCC1C(F)(F)F
Broken: F-C in O=C1CCC(F)CC1C(F)(F)F 115.1, H-H in [H][H] 104.1
Formed: F-H in F 136.3, C-H in O=C1CCCCC1C(F)(F)F 99.6
ΔH = 219.2 - 235.9 = -16.7 kcal/mol

O=C1CCC(F)CC1c1ccccc1 + N → NC1CC(F)CCC1=O + c1ccccc1
Broken: C-C in O=C1CCC(F)CC1c1ccccc1 93.4, N-H in N 107.2
Formed: C-N in NC1CC(F)CCC1=O 79.6, C-H in c1ccccc1 112.6
ΔH = 200.6 - 192.2 = 8.4 kcal/mol

O=C1CCC(O)CC1 + ClCl → Cl + O=C1CCC(O)CC1Cl
Broken: H-C in O=C1CCC(O)CC1 92.1, Cl-Cl in ClCl 57.8
Formed: H-Cl in Cl 103.0, C-Cl in O=C1CCC(O)CC1Cl 74.7
ΔH = 149.9 - 177.7 = -27.8 kcal/mol